**Electron affinities of radicals (computed, isolated molecules, 298.15 K, from a machine-learned potential, ±0.02 eV)**

radical: anion | electron affinity (eV)
- [C]#Cc1cccc(OCC(=O)OC)c1: [C-]#Cc1cccc(OCC(=O)OC)c1 | 3.257
- C#Cc1cccc(O[CH]C(=O)OC)c1: C#Cc1cccc(O[CH-]C(=O)OC)c1 | 1.873
- [C]#Cc1cccc(OCC(C)=O)c1: [C-]#Cc1cccc(OCC(C)=O)c1 | 3.355
- C#Cc1cccc(O[CH]C(C)=O)c1: C#Cc1cccc(O[CH-]C(C)=O)c1 | 1.970
- C#Cc1cccc(OCC([CH2])=O)c1: C#Cc1cccc(OCC([CH2-])=O)c1 | 2.284
- [C]#Cc1cccc(OCC(N)=O)c1: [C-]#Cc1cccc(OCC(N)=O)c1 | 3.381
- C#Cc1cccc(O[CH]C(N)=O)c1: C#Cc1cccc(O[CH-]C(N)=O)c1 | 1.684
- C#Cc1cccc(OCC([NH])=O)c1: C#Cc1cccc(OCC([NH-])=O)c1 | 3.352
- [C]#Cc1cccc(OCC=O)c1: [C-]#Cc1cccc(OCC=O)c1 | 3.375
- C#Cc1cccc(O[CH]C=O)c1: C#Cc1cccc(O[CH-]C=O)c1 | 2.068
- [C]#Cc1cccc(OCCN)c1: [C-]#Cc1cccc(OCCN)c1 | 3.237
- C#Cc1cccc(OCC[NH])c1: C#Cc1cccc(OCC[NH-])c1 | 1.153
- [C]#Cc1cccc(OCCO)c1: [C-]#Cc1cccc(OCCO)c1 | 3.294
- C#Cc1cccc(OCC[O])c1: C#Cc1cccc(OCC[O-])c1 | 2.431
- [C]#Cc1cccc(OCCl)c1: [C-]#Cc1cccc(OCCl)c1 | 3.322
- [C]#Cc1cccc(OCF)c1: [C-]#Cc1cccc(OCF)c1 | 3.306
- [C]#Cc1cccc(OCN(C)C)c1: [C-]#Cc1cccc(OCN(C)C)c1 | 3.185
- [C]#Cc1cccc(OCNC(C)=O)c1: [C-]#Cc1cccc(OCNC(C)=O)c1 | 3.361
- C#Cc1cccc(OC[N]C(C)=O)c1: C#Cc1cccc(OC[N-]C(C)=O)c1 | 3.294
- C#Cc1cccc(OCNC([CH2])=O)c1: C#Cc1cccc(OCNC([CH2-])=O)c1 | 2.079
- [C]#Cc1cccc(OCOC(C)=O)c1: [C-]#Cc1cccc(OCOC(C)=O)c1 | 3.300
- C#Cc1cccc(OCOC([CH2])=O)c1: C#Cc1cccc(OCOC([CH2-])=O)c1 | 2.299
- [C]#Cc1cccc(OCS(C)(=O)=O)c1: [C-]#Cc1cccc(OCS(C)(=O)=O)c1 | 3.550
- C#Cc1cccc(O[CH]S(C)(=O)=O)c1: C#Cc1cccc(O[CH-]S(C)(=O)=O)c1 | 2.329
- C#Cc1cccc(OCS([CH2])(=O)=O)c1: C#Cc1cccc(OCS([CH2-])(=O)=O)c1 | 2.644